**Calculated isomers (isolated molecules, 298.15 K)**

**C10H15NSi (±0.02 eV)**

{"isomer": "CN(/C=C/c1ccccc1)C[SiH3]", "delta_h_relative_to_the_lowest_isomer_listed_ev": 1.683}
{"isomer": "C[Si](C)(C)/C=C/c1ccncc1", "delta_h_relative_to_the_lowest_isomer_listed_ev": 0.000}

**C15H24N6OSi (±0.04 eV)**

{"isomer": "C[Si](C)(C)[C@]12CCO[C@H](N)[C@@H](C#Cc3cncnn3)[C@H]1NCN2", "delta_h_relative_to_the_lowest_isomer_listed_ev": 0.391}
{"isomer": "CN[C@H]1Cc2nc(/N=N/[C@]3(C(=O)[Si](C)(C)C)CCNC3)ncc21", "delta_h_relative_to_the_lowest_isomer_listed_ev": 0.000}

**C7H13NO2S (±0.009 eV)**

{"isomer": "CN(C)/C=C\\[C@H](C=O)[S@](C)=O", "delta_h_relative_to_the_lowest_isomer_listed_ev": 0.176}
{"isomer": "CN(C)/C=C\\[C@H](C=O)[S@@](C)=O", "delta_h_relative_to_the_lowest_isomer_listed_ev": 0.172}
{"isomer": "CN(C)/C=C/[C@H](C=O)[S@@](C)=O", "delta_h_relative_to_the_lowest_isomer_listed_ev": 0.005}
{"isomer": "CN(C)/C=C/[C@H](C=O)[S@](C)=O", "delta_h_relative_to_the_lowest_isomer_listed_ev": 0.000}

**C14H27N3O5S2 (±0.015 eV)**

{"isomer": "C[C@H]([C@H]1C[C@H]([N+](=O)[O-])CNCS1)[C@]1(S(N)(=O)=O)CCCCCCO1", "delta_h_relative_to_the_lowest_isomer_listed_ev": 0.112}
{"isomer": "C[C@H]([C@H]1C[C@@H]([N+](=O)[O-])CNCS1)[C@@]1(S(N)(=O)=O)CCCCCCO1", "delta_h_relative_to_the_lowest_isomer_listed_ev": 0.038}
{"isomer": "C[C@H]([C@H]1C[C@H]([N+](=O)[O-])CNCS1)[C@@]1(S(N)(=O)=O)CCCCCCO1", "delta_h_relative_to_the_lowest_isomer_listed_ev": 0.010}
{"isomer": "C[C@H]([C@@H]1C[C@H]([N+](=O)[O-])CNCS1)[C@]1(S(N)(=O)=O)CCCCCCO1", "delta_h_relative_to_the_lowest_isomer_listed_ev": 0.000}

**C6H7F3O2 (±0.009 eV)**

{"isomer": "C=CO[C@H](O)/C=C\\C(F)(F)F", "delta_h_relative_to_the_lowest_isomer_listed_ev": 0.175}
{"isomer": "C=CO[C@H](O)/C=C/C(F)(F)F", "delta_h_relative_to_the_lowest_isomer_listed_ev": 0.000}

**C15H17NO2 (±0.03 eV)**

{"isomer": "CC(=O)COc1ccc2ccccc2c1N(C)C", "delta_h_relative_to_the_lowest_isomer_listed_ev": 1.300}
{"isomer": "c1ccc2cc(OCN3CCCOC3)ccc2c1", "delta_h_relative_to_the_lowest_isomer_listed_ev": 1.180}
{"isomer": "CCO[C@H]1C[C@H](C#N)[C@@H](C(=O)c2ccccc2)C1", "delta_h_relative_to_the_lowest_isomer_listed_ev": 0.962}
{"isomer": "c1ccc2c(OC[C@H]3CCCCO3)ccnc2c1", "delta_h_relative_to_the_lowest_isomer_listed_ev": 0.883}
{"isomer": "C[C@H](CO)c1ccccc1Oc1cccc(N)c1", "delta_h_relative_to_the_lowest_isomer_listed_ev": 0.728}
{"isomer": "CC(C)(C)c1ccoc1NC(=O)c1ccccc1", "delta_h_relative_to_the_lowest_isomer_listed_ev": 0.561}
{"isomer": "COC(=O)c1cccc(CCc2cc(C)c[nH]2)c1", "delta_h_relative_to_the_lowest_isomer_listed_ev": 0.219}
{"isomer": "O=C(NC1CCCCC1)c1ccc2occc2c1", "delta_h_relative_to_the_lowest_isomer_listed_ev": 0.000}

**C13H14OS (±0.03 eV)**

{"isomer": "C=C[C@H](C#CC)OC/C=C/c1cccs1", "delta_h_relative_to_the_lowest_isomer_listed_ev": 2.906}
{"isomer": "C=C/C=C(\\C(=O)c1cccs1)C1CCC1", "delta_h_relative_to_the_lowest_isomer_listed_ev": 1.416}
{"isomer": "CC#CCC(=S)OCCc1ccccc1", "delta_h_relative_to_the_lowest_isomer_listed_ev": 1.411}
{"isomer": "CS/C=C/C=C/C=C/Oc1ccccc1", "delta_h_relative_to_the_lowest_isomer_listed_ev": 1.215}
{"isomer": "C[S@](=O)[C@@H]1C=C[C@@H](c2ccccc2)C=C1", "delta_h_relative_to_the_lowest_isomer_listed_ev": 0.922}
{"isomer": "C=C/C=C(\\SC)C(=O)c1ccc(C)cc1", "delta_h_relative_to_the_lowest_isomer_listed_ev": 0.393}
{"isomer": "COC[C@H](c1ccccc1)c1cccs1", "delta_h_relative_to_the_lowest_isomer_listed_ev": 0.207}
{"isomer": "COCCc1cccc(-c2cccs2)c1", "delta_h_relative_to_the_lowest_isomer_listed_ev": 0.000}

**C17H31NO2 (±0.013 eV)**

{"isomer": "O=C(CCCCN1CCCC1)[C@H]1CCC[C@H](CCO)C1", "delta_h_relative_to_the_lowest_isomer_listed_ev": 0.106}
{"isomer": "O=C(CCCCN1CCCC1)[C@H]1CCC[C@@H](CCO)C1", "delta_h_relative_to_the_lowest_isomer_listed_ev": 0.000}